Bond lengths and angles, calculated (gas phase, atoms numbered as in the SMILES, hydrogens last)

**OCC[C@H]1O[C@H](CO)CS1**

bond	length (Å)
O1-C2	1.417
C2-C3	1.521
C3-C4	1.517
C4-O5	1.418
O5-C6	1.428
C6-C7	1.518
C7-O8	1.411
C6-C9	1.524
C9-S10	1.813
S10-C4	1.841
O1-H11	0.961
C2-H12	1.094
C2-H13	1.088
C3-H14	1.092
C3-H15	1.092
C4-H16	1.092
C6-H17	1.089
C7-H18	1.095
C7-H19	1.089
O8-H20	0.961
C9-H21	1.088
C9-H22	1.087

angle	value (degrees)
O1-C2-C3	112.5
C2-C3-C4	114.2
C3-C4-O5	110.0
C3-C4-S10	113.1
O5-C4-S10	106.4
C4-O5-C6	110.6
O5-C6-C7	110.3
O5-C6-C9	107.0
C7-C6-C9	112.8
C6-C7-O8	111.2
C6-C9-S10	105.1
C9-S10-C4	92.1

**Sc1cccc(CCl)c1**

bond	length (Å)
S1-C2	1.763
C2:C3	1.395
C3:C4	1.389
C4:C5	1.389
C5:C6	1.392
C6-C7	1.494
C7-Cl8	1.798
C6:C9	1.392
C9:C2	1.393
S1-H10	1.336
C3-H11	1.081
C4-H12	1.081
C5-H13	1.082
C7-H14	1.085
C7-H15	1.085
C9-H16	1.083

angle	value (degrees)
S1-C2-C3	117.7
S1-C2-C9	122.7
C3-C2-C9	119.6
C2-C3-C4	119.9
C3-C4-C5	120.5
C4-C5-C6	119.8
C5-C6-C7	120.4
C5-C6-C9	119.8
C7-C6-C9	119.8
C6-C7-Cl8	111.3
C6-C9-C2	120.4

**O=C[C@H]1CC[C@@H](Br)[C@@H](Cl)C1**

bond	length (Å)
O1=C2	1.206
C2-C3	1.507
C3-C4	1.521
C4-C5	1.524
C5-C6	1.524
C6-Br7	1.955
C6-C8	1.520
C8-Cl9	1.783
C8-C10	1.516
C10-C3	1.535
C2-H11	1.107
C3-H12	1.099
C4-H13	1.091
C4-H14	1.089
C5-H15	1.089
C5-H16	1.095
C6-H17	1.086
C8-H18	1.092
C10-H19	1.090
C10-H20	1.091

angle	value (degrees)
O1-C2-C3	124.5
C2-C3-C4	112.7
C2-C3-C10	109.5
C4-C3-C10	111.9
C3-C4-C5	110.9
C4-C5-C6	112.6
C5-C6-Br7	110.0
C5-C6-C8	109.7
Br7-C6-C8	111.6
C6-C8-Cl9	111.9
C6-C8-C10	112.9
Cl9-C8-C10	111.0
C8-C10-C3	109.3